Enthalpies of isomers of C13H25N2O3P, computed (gas phase, 298.15 K, ±3 kJ/mol)

isomer: enthalpy above the lowest of these (kJ/mol)
CC(C)[C@@H]1CN[C@@](CO)(P(C)C)[C@H]2CC[C@@]12[N+](=O)[O-]: 209
CCC[P@@](c1noc(C)n1)[C@@H](C)[C@](C)(O)COCC: 0